**Deprotonation enthalpies, computed (isolated molecules, 298.15 K, machine-learned potential, ±3 kJ/mol)**

**CC(C)C1CNc2csnc2C(C)C1[N+](=O)[O-]**

ion formed: atom, deprotonation enthalpy (kJ/mol)
CC1c2nscc2NCC(C(C)C)[C-]1[N+](=O)[O-]: C, 1460
CC(C)C1C[N-]c2csnc2C(C)C1[N+](=O)[O-]: N, 1487

**CC(C)C1CNc2nn[nH]c2C1CNc1ccc2snnc2c1**

CC(C)C1CNc2nn[n-]c2C1CNc1ccc2snnc2c1: N, 1373
CC(C)C1CNc2nn[nH]c2C1C[N-]c1ccc2snnc2c1: N, 1413
CC(C)C1C[N-]c2nn[nH]c2C1CNc1ccc2snnc2c1: N, 1503

**CC(C)C1NCCC1S(=O)(=O)NC1CCCS1**

CC(C)C1NCCC1S(=O)(=O)[N-]C1CCCS1: N, 1407
CC(C)C1NCC[C-]1S(=O)(=O)NC1CCCS1: C, 1524
CC(C)C1[N-]CCC1S(=O)(=O)NC1CCCS1: N, 1576

**CC(C)C1SC1CN**

CC(C)C1SC1C[NH-]: N, 1611

**CC(C)C=Cc1cnnnc1Cc1cccc2c(CCF)n[nH]c12**

CC(C)C=Cc1cnnnc1Cc1cccc2c(CCF)n[n-]c12: N, 1390

**CC(C)CC(CN)C1CCCC1N(C)CN**

CC(C)CC(CN)C1CCCC1N(C)C[NH-]: N, 1594
CC(C)CC(C[NH-])C1CCCC1N(C)CN: N, 1630